Proton affinities of OCC1C=N1 (computed, gas phase, 298.15 K, ±1.7 kJ/mol)

ion formed: atom, proton affinity (kJ/mol)
OCC1C=[NH+]1: N, 833
[OH2+]CC1C=N1: O, 787